Conformers of C#CC[C@H](F)N=O, calculated (isolated molecules, atoms numbered as in the SMILES, hydrogens last, machine-learned potential, ±0.1 kcal/mol):

conformer	shape	relative energy (kcal/mol)
1	C2-C3-C4-F5 -67°; C3-C4-N6-O7 120°	0.00
2	C2-C3-C4-F5 -64°; C3-C4-N6-O7 -71°	0.17
3	C2-C3-C4-F5 61°; C3-C4-N6-O7 122°	0.27
4	C2-C3-C4-F5 -175°; C3-C4-N6-O7 -96°	0.28
5	C2-C3-C4-F5 -171°; C3-C4-N6-O7 121°	0.39